## Heats of reaction, calculated (gas phase, 298.15 K, ±0.9 kcal/mol)

reaction	type	heat of reaction (kcal/mol)
NC(=O)CC(=O)Nc1ccc(Cl)c(C(F)(F)F)c1 + hydrogen chloride (Cl) → NC(=O)CC(=O)Nc1cccc(C(F)(F)F)c1 + chlorine (ClCl)	reverse of the chlorination of the aromatic ring	26.1
ammonia (N) + O=C(O)CC(=O)Nc1cccc(C(F)(F)F)c1 → NC(=O)CC(=O)Nc1cccc(C(F)(F)F)c1 + water (O)	reverse of the hydrolysis of the C(=O)-N bond	-2.9
NC(=O)C(Cl)C(=O)Nc1cccc(C(F)(F)F)c1 + hydrogen chloride (Cl) → NC(=O)CC(=O)Nc1cccc(C(F)(F)F)c1 + chlorine (ClCl)	reverse of the chlorination of a saturated carbon	24.3
Cc1cccc(NC(=O)CC(N)=O)c1 + fluoroform (FC(F)F) → NC(=O)CC(=O)Nc1cccc(C(F)(F)F)c1 + methane (C)	reverse of the exchange of groups with methane	-5.5